Distorted molecules, computed positions (pm), relaxed positions (pm), forces (nN, ±0.014) and work on the way back, half of force times distance (zJ). Atoms in the order of the SMILES, hydrogens last

**O=C(O)CC1=CCC[C@H]1[C@H]1CO1**

atom	x (pm)	y (pm)	z (pm)	x0 (pm)	y0 (pm)	z0 (pm)	Fx (nN)	Fy (nN)	Fz (nN)	work (zJ)
O1	238.8	53.4	178.8	238.8	53.4	178.8	-0.016	0.092	0.037	0
C2	243.7	-53.4	123.7	243.7	-53.4	123.7	-0.004	-0.071	-0.026	0
O3	333.6	-148.2	157.6	333.6	-148.2	157.6	-0.020	-0.021	-0.035	0
C4	154.7	-100.9	11.9	154.7	-100.9	11.9	0.000	-0.053	-0.010	0
C5	55.8	1.7	-32.2	55.8	1.7	-32.2	0.057	-0.009	0.001	0
C6	48.2	56.2	-153.9	48.2	56.2	-153.9	-0.035	0.022	0.028	0
C7	-65.2	154.3	-165.1	-65.2	154.3	-165.1	-0.001	-0.014	0.000	0
C8	-102.1	179.5	-17.8	-102.1	179.5	-17.8	-0.151	0.022	-0.089	0
C9	-54.2	54.0	57.7	-54.2	54.0	57.7	0.224	-0.441	0.230	0
C10	-168.0	-43.8	75.9	-168.0	-43.8	75.9	0.525	-2.823	-0.113	0
C11	-208.1	-139.9	-26.6	-208.1	-139.9	-26.6	1.194	-1.050	1.867	0
O12	-133.1	-196.4	91.5	-136.2	-182.5	90.1	-1.960	4.603	-1.999	36
H13	385.8	-111.2	229.8	385.8	-111.2	229.8	0.021	0.022	0.026	0
H14	103.7	-190.6	47.6	103.7	-190.6	47.6	-0.024	0.033	-0.007	0
H15	219.1	-131.5	-70.7	219.1	-131.5	-70.7	-0.005	0.012	0.002	0
H16	114.0	31.5	-236.1	114.0	31.5	-236.1	0.016	-0.005	-0.016	0
H17	-36.9	246.0	-216.8	-36.9	246.0	-216.8	-0.004	-0.011	0.018	0
H18	-148.5	110.7	-221.1	-148.5	110.7	-221.1	-0.004	0.018	-0.006	0
H19	-47.0	266.1	18.8	-47.0	266.1	18.8	0.006	-0.062	0.026	0
H20	-208.4	198.9	-3.2	-208.4	198.9	-3.2	0.000	0.023	-0.011	0
H21	-15.1	79.2	156.3	-15.1	79.2	156.3	-0.010	0.027	-0.023	0
H22	-245.1	-10.3	144.8	-245.1	-10.3	144.8	0.181	-0.421	0.129	0
H23	-151.4	-145.5	-118.7	-151.4	-145.5	-118.7	-0.037	0.041	-0.006	0
H24	-310.9	-173.6	-31.0	-310.9	-173.6	-31.0	0.048	0.067	-0.027	0

Sum of the work: 36 zJ. Energy above the relaxed shape: 41 zJ

**CO/C(CCCl)=N\CCC(=O)O**

atom	x (pm)	y (pm)	z (pm)	x0 (pm)	y0 (pm)	z0 (pm)	Fx (nN)	Fy (nN)	Fz (nN)	work (zJ)
C1	195.7	-35.4	251.0	195.7	-35.4	251.0	-1.065	-2.935	4.726	0
O2	77.4	-54.0	173.6	77.4	-54.0	173.6	0.161	-0.113	0.407	0
C3	69.5	-0.6	49.9	69.5	-0.6	49.9	-0.006	0.038	-0.133	0
C4	186.0	77.5	-3.3	186.0	77.5	-3.3	-0.021	0.035	-0.028	0
C5	158.7	133.1	-141.4	158.7	133.1	-141.4	0.015	-0.033	0.001	0
Cl6	301.8	223.3	-198.5	301.8	223.3	-198.5	-0.010	-0.016	0.015	0
N7	-35.4	-17.1	-19.5	-35.4	-17.1	-19.5	0.033	0.002	0.040	0
C8	-146.4	-92.8	37.9	-146.4	-92.8	37.9	0.010	-0.015	-0.016	0
C9	-248.1	-126.5	-70.6	-248.1	-126.5	-70.6	-0.072	-0.029	0.041	0
C10	-310.3	-6.8	-140.2	-310.3	-6.8	-140.2	0.036	0.015	-0.006	0
O11	-427.8	2.1	-163.2	-427.8	2.1	-163.2	-0.030	-0.005	-0.001	0
O12	-224.3	88.9	-178.4	-224.3	88.9	-178.4	-0.013	0.005	0.000	0
H13	175.5	-101.5	361.2	178.9	-90.5	342.8	1.066	3.356	-5.543	71
H14	283.2	-75.8	200.3	283.2	-75.8	200.3	-0.090	-0.190	0.241	0
H15	211.4	69.8	274.3	211.4	69.8	274.3	-0.097	-0.163	0.258	0
H16	209.5	159.4	64.8	209.5	159.4	64.8	0.006	0.010	0.019	0
H17	274.5	13.7	-6.6	274.5	13.7	-6.6	0.021	-0.019	-0.001	0
H18	75.2	202.4	-141.1	75.2	202.4	-141.1	-0.005	0.014	-0.004	0
H19	139.2	54.2	-213.3	139.2	54.2	-213.3	0.005	0.020	0.007	0
H20	-110.6	-184.9	84.1	-110.6	-184.9	84.1	-0.001	0.004	0.003	0
H21	-193.2	-33.6	116.8	-193.2	-33.6	116.8	-0.008	0.006	0.016	0
H22	-329.7	-185.2	-28.9	-329.7	-185.2	-28.9	0.046	0.028	-0.023	0
H23	-199.2	-186.8	-147.4	-199.2	-186.8	-147.4	0.016	-0.015	-0.015	0
H24	-135.8	65.7	-143.3	-135.8	65.7	-143.3	0.003	0.002	-0.003	0

Sum of the work: 71 zJ. Energy above the relaxed shape: 87 zJ

**O=[N+]([O-])[C@H]1C=C1CCl**

atom	x (pm)	y (pm)	z (pm)	x0 (pm)	y0 (pm)	z0 (pm)	Fx (nN)	Fy (nN)	Fz (nN)	work (zJ)
O1	-91.9	-149.4	142.6	-91.9	-149.4	142.6	-0.047	-0.071	-7.173	0
N2	-99.6	-171.1	-2.0	-98.3	-167.5	22.1	3.462	12.799	21.773	288
O3	-127.1	-272.7	-32.9	-127.1	-272.7	-32.9	-3.882	-14.237	-8.835	0
C4	-67.6	-51.9	-68.1	-67.6	-51.9	-68.1	0.281	0.787	-5.019	0
C5	-108.1	83.4	-24.1	-108.1	83.4	-24.1	0.090	-0.127	0.169	0
C6	17.7	55.8	-13.4	17.7	55.8	-13.4	-0.264	-0.206	0.262	0
C7	155.5	87.5	25.7	155.5	87.5	25.7	0.134	-0.116	0.069	0
Cl8	169.3	255.3	82.4	169.3	255.3	82.4	-0.049	-0.039	-0.040	0
H9	-68.0	-87.4	-170.3	-68.0	-87.4	-170.3	0.408	1.317	-1.234	0
H10	-191.5	149.7	-12.2	-191.5	149.7	-12.2	-0.047	-0.107	0.028	0
H11	223.3	74.9	-58.4	223.3	74.9	-58.4	-0.018	0.017	0.006	0
H12	186.8	22.1	106.6	186.8	22.1	106.6	-0.068	-0.015	-0.006	0

Sum of the work: 288 zJ. Energy above the relaxed shape: 320 zJ